Conformers (calculated, gas phase, atoms numbered as in the SMILES, hydrogens last, ±0.4 kJ/mol):

COC[C@@H](C1CC1)n1cnnc1CC(=O)c1cnno1

conformer,shape,ΔE (kJ/mol)
1,C1-O2-C3-C4 -177°; O2-C3-C4-C5 -59°; C3-C4-C5-C6 -157°; C3-C4-N8-C9 -71°; N11-C12-C13-C14 -109°,0.0
2,C1-O2-C3-C4 -176°; O2-C3-C4-C5 -59°; C3-C4-C5-C6 -86°; C3-C4-N8-C9 -70°; N11-C12-C13-C14 110°,0.5
3,C1-O2-C3-C4 174°; O2-C3-C4-C5 -45°; C3-C4-C5-C6 -155°; C3-C4-N8-C9 126°; N11-C12-C13-C14 -100°,5.2
4,C1-O2-C3-C4 177°; O2-C3-C4-C5 172°; C3-C4-C5-C6 -166°; C3-C4-N8-C9 93°; N11-C12-C13-C14 104°,5.3
5,C1-O2-C3-C4 78°; O2-C3-C4-C5 58°; C3-C4-C5-C6 -164°; C3-C4-N8-C9 -72°; N11-C12-C13-C14 111°,10.3

COC[C@@H](C=O)c1cccc(CN)c1

conformer,shape,ΔE (kJ/mol)
1,C1-O2-C3-C4 -172°; O2-C3-C4-C5 69°; C3-C4-C5-O6 25°; C3-C4-C7-C8 -69°; C10-C11-C12-N13 41°,0.0
2,C1-O2-C3-C4 -171°; O2-C3-C4-C5 71°; C3-C4-C5-O6 23°; C3-C4-C7-C8 -68°; C10-C11-C12-N13 90°,0.4
3,C1-O2-C3-C4 176°; O2-C3-C4-C5 172°; C3-C4-C5-O6 5°; C3-C4-C7-C8 107°; C10-C11-C12-N13 93°,0.5
4,C1-O2-C3-C4 177°; O2-C3-C4-C5 172°; C3-C4-C5-O6 4°; C3-C4-C7-C8 105°; C10-C11-C12-N13 -89°,0.6
5,C1-O2-C3-C4 177°; O2-C3-C4-C5 172°; C3-C4-C5-O6 4°; C3-C4-C7-C8 -72°; C10-C11-C12-N13 -87°,0.7

COC[C@@H](CC[C@@H]1CS[C@@H]2CCC[C@]12/C=N\O)c1ncn(CN)n1

conformer,shape,ΔE (kJ/mol)
1,C1-O2-C3-C4 77°; O2-C3-C4-C5 60°; C3-C4-C5-C6 -176°; C4-C5-C6-C7 -157°; C5-C6-C7-C8 -64°,0.0
2,C1-O2-C3-C4 179°; O2-C3-C4-C5 176°; C3-C4-C5-C6 -57°; C4-C5-C6-C7 -53°; C5-C6-C7-C8 -64°,5.4
3,C1-O2-C3-C4 -66°; O2-C3-C4-C5 -172°; C3-C4-C5-C6 -178°; C4-C5-C6-C7 -166°; C5-C6-C7-C8 -84°; hydrogen bond N23-H···N16 2.27 Å,8.9
4,C1-O2-C3-C4 -180°; O2-C3-C4-C5 64°; C3-C4-C5-C6 -179°; C4-C5-C6-C7 82°; C5-C6-C7-C8 -66°,10.6
5,C1-O2-C3-C4 -69°; O2-C3-C4-C5 94°; C3-C4-C5-C6 -161°; C4-C5-C6-C7 -69°; C5-C6-C7-C8 -69°,16.8

COC[C@@H](CC[C@@H]1CS[C@H]2CCC[C@]12/C=N\O)c1ncn(CN)n1

conformer,shape,ΔE (kJ/mol)
1,C1-O2-C3-C4 -178°; O2-C3-C4-C5 -60°; C3-C4-C5-C6 -165°; C4-C5-C6-C7 -177°; C5-C6-C7-C8 -74°,0.0
2,C1-O2-C3-C4 -178°; O2-C3-C4-C5 62°; C3-C4-C5-C6 172°; C4-C5-C6-C7 58°; C5-C6-C7-C8 -157°,5.9
3,C1-O2-C3-C4 177°; O2-C3-C4-C5 175°; C3-C4-C5-C6 -66°; C4-C5-C6-C7 -174°; C5-C6-C7-C8 -71°,5.9
4,C1-O2-C3-C4 173°; O2-C3-C4-C5 165°; C3-C4-C5-C6 59°; C4-C5-C6-C7 162°; C5-C6-C7-C8 -77°,10.1
5,C1-O2-C3-C4 -177°; O2-C3-C4-C5 -54°; C3-C4-C5-C6 -55°; C4-C5-C6-C7 -173°; C5-C6-C7-C8 -69°,11.2

COC[C@@](CN)(CNS(=O)(=O)c1cscn1)c1nsnc1C(N)=O

conformer,shape,ΔE (kJ/mol)
1,C1-O2-C3-C4 179°; O2-C3-C4-C5 172°; C3-C4-C5-N6 64°; C4-C5-N6-H32 64°; C3-C4-C7-N8 -173°,0.0
2,C1-O2-C3-C4 -178°; O2-C3-C4-C5 84°; C3-C4-C5-N6 62°; C4-C5-N6-H32 86°; C3-C4-C7-N8 -177°; hydrogen bond N6-H···O11 2.23 Å,3.7
3,C1-O2-C3-C4 174°; O2-C3-C4-C5 91°; C3-C4-C5-N6 -59°; C4-C5-N6-H32 51°; C3-C4-C7-N8 -61°,11.2
4,C1-O2-C3-C4 176°; O2-C3-C4-C5 -57°; C3-C4-C5-N6 -156°; C4-C5-N6-H32 -54°; C3-C4-C7-N8 -178°,15.4
5,C1-O2-C3-C4 -177°; O2-C3-C4-C5 -49°; C3-C4-C5-N6 73°; C4-C5-N6-H32 -61°; C3-C4-C7-N8 -52°; hydrogen bond N6-H···O2 2.28 Å; hydrogen bond N8-H···O2 1.91 Å,17.1

COC[C@@H](CO)OC(=O)n1ccc([C@@H](N)NC(C)=O)c1C(N)=O

conformer,shape,ΔE (kJ/mol)
1,C1-O2-C3-C4 -177°; O2-C3-C4-C5 -54°; C3-C4-C5-O6 67°; C4-C5-O6-H32 -45°; C3-C4-O7-C8 76°; hydrogen bond O6-H···O2 1.95 Å; hydrogen bond N22-H···O19 1.89 Å,0.0
2,C1-O2-C3-C4 86°; O2-C3-C4-C5 75°; C3-C4-C5-O6 62°; C4-C5-O6-H32 67°; C3-C4-O7-C8 83°; hydrogen bond N22-H···O19 1.88 Å,5.6
3,C1-O2-C3-C4 -94°; O2-C3-C4-C5 -51°; C3-C4-C5-O6 -174°; C4-C5-O6-H32 -60°; C3-C4-O7-C8 77°; hydrogen bond N22-H···O19 1.89 Å,7.4
4,C1-O2-C3-C4 -178°; O2-C3-C4-C5 -48°; C3-C4-C5-O6 85°; C4-C5-O6-H32 -57°; C3-C4-O7-C8 -171°; hydrogen bond O6-H···O2 2.12 Å; hydrogen bond N15-H···O23 2.26 Å; hydrogen bond N16-H···O23 2.19 Å; hydrogen bond N22-H···O6 2.17 Å,8.7
5,C1-O2-C3-C4 -176°; O2-C3-C4-C5 -53°; C3-C4-C5-O6 -175°; C4-C5-O6-H32 61°; C3-C4-O7-C8 80°; hydrogen bond N22-H···O19 1.89 Å,9.0